**Heats of reaction (calculated, gas phase, 298.15 K, ±3 kJ/mol)**

reaction	type	reaction enthalpy (kJ/mol)	Gibbs energy of reaction (kJ/mol)
CC(=O)NC(C)(C)CC1CC1 + chlorine, ClCl = CC(=O)NC(C)(CCl)CC1CC1 + hydrogen chloride, Cl	chlorination of a saturated carbon	-120	-118
CC(=O)NC(C)(C)CC1CC1 + chlorine, ClCl = CC(=O)NC(C)(C)C(Cl)C1CC1 + hydrogen chloride, Cl	chlorination of a saturated carbon	-129	-125
CC(=O)NC(C)(C)CC1CC1 + hydrogen, [H][H] = CC(=O)NC(C)(C)CC(C)C	opening of the three-membered ring with hydrogen	-147	-114
CC(=O)NC(C)(C)CC1CC1 + methane, C = CC(=O)NC(C)(C)C + methylcyclopropane, CC1CC1	exchange of groups with methane	13	3
NC(=O)c1ccsn1 + nitric acid, O[N+](=O)[O-] = NC(=O)c1nscc1[N+](=O)[O-] + water, O	nitration of the aromatic ring with nitric acid	-76	-70
NC(=O)c1ccsn1 + chlorine, ClCl = NC(=O)c1cc(Cl)sn1 + hydrogen chloride, Cl	chlorination of the aromatic ring	-103	-101
NC(=O)c1ccsn1 + nitric acid, O[N+](=O)[O-] = NC(=O)c1cc([N+](=O)[O-])sn1 + water, O	nitration of the aromatic ring with nitric acid	-92	-86
NC(=O)c1ccsn1 + chlorine, ClCl = NC(=O)c1nscc1Cl + hydrogen chloride, Cl	chlorination of the aromatic ring	-95	-92